Calculated reaction enthalpies from bond strengths (isolated molecules, 298.15 K, bond dissociation enthalpies in kJ/mol, ±2 kJ/mol)

CC(C)c1coc([N+](=O)[O-])n1 + O → CO + CCc1coc([N+](=O)[O-])n1: ΔH 68.9 kJ/mol
  broken: C-C in CC(C)c1coc([N+](=O)[O-])n1 329.4, O-H in O 496.4
  formed: C-O in CO 384.1, C-H in CCc1coc([N+](=O)[O-])n1 372.8